Calculated enthalpies of isomers of C13H14N2O2 (isolated molecules, 298.15 K, ±0.012 eV):

{"isomer": "CC(=O)O/C=C\\N(C)Cc1ccc(C#N)cc1", "enthalpy_above_the_lowest_of_these_ev": 0.020}
{"isomer": "CC(=O)O/C=C/N(C)Cc1ccc(C#N)cc1", "enthalpy_above_the_lowest_of_these_ev": 0.000}